A distorted molecule, calculated positions (Å), relaxed positions (Å), forces (kcal/mol/Å, ±0.2) and work on the way back, half of force times distance (kcal/mol). Atoms in the order of the SMILES, hydrogens last

# C[S@](=O)[C@@H]1O[C@@H]1c1ccccc1

22
positions, relaxed positions, forces, work
C -2.050 -1.494 -2.260 -2.180 -1.542 -2.379 -273.6 -192.1 -239.5 36.6
S -1.557 -0.230 -1.813 -1.421 -0.114 -1.597 191.3 421.7 193.3 58.3
O -1.455 1.078 -2.650 -1.489 1.002 -2.569 -27.0 -69.2 -2.1 3.0
C 0.176 -0.695 -1.776 0.249 -0.766 -1.760 45.6 -17.5 23.0 2.5
O 0.402 -1.754 -0.865 0.594 -1.839 -0.903 41.5 37.8 0.2 2.4
C 1.254 -0.405 -0.560 1.237 -0.573 -0.692 -64.7 -112.7 -188.2 22.4
C 0.887 0.205 0.583 0.947 0.148 0.573 -60.4 -40.2 43.3 -0.9
C -0.106 -0.416 1.303 0.060 -0.363 1.516 176.8 420.6 142.0 40.9
C -0.063 0.392 2.813 -0.195 0.345 2.685 -72.0 -137.1 -143.1 17.1
C 0.471 1.550 2.842 0.432 1.564 2.917 62.6 148.2 71.8 2.5
C 1.457 2.137 1.949 1.324 2.073 1.978 -171.3 -302.2 -85.4 19.8
C 1.600 1.326 0.830 1.585 1.365 0.813 55.3 129.2 -5.6 2.2
H -1.900 -1.616 -3.295 -1.802 -1.619 -3.397 13.8 -13.1 -45.6 3.0
H -3.372 -1.277 -2.404 -3.254 -1.372 -2.388 76.7 -22.1 19.0 5.7
H -1.900 -2.373 -1.893 -1.941 -2.431 -1.797 23.5 -109.5 75.3 6.3
H 0.585 -0.870 -2.829 0.557 -0.839 -2.800 -10.3 10.4 29.4 0.7
H 2.226 -0.527 -1.011 2.274 -0.561 -1.009 6.1 2.8 11.8 0.1
H -0.400 -1.219 1.336 -0.420 -1.313 1.331 -128.5 -338.5 -7.5 17.2
H -0.796 -0.009 3.437 -0.882 -0.058 3.416 -16.6 -4.3 32.4 0.5
H 0.263 2.217 3.759 0.231 2.112 3.826 8.4 -27.5 -27.1 0.4
H 1.844 2.881 2.234 1.816 3.019 2.154 130.0 240.3 69.1 12.0
H 2.157 1.782 -0.065 2.278 1.760 0.082 -7.4 -25.0 33.6 2.3

Sum of the work: 255.2 kcal/mol. Energy above the relaxed shape: 245.1 kcal/mol